Bond lengths and angles of COC(=O)C/C=N/CC1CC1, computed (isolated molecules, atoms numbered as in the SMILES, hydrogens last):

| bond | length (Å) |
| --- | --- |
| C1-O2 | 1.433 |
| O2-C3 | 1.340 |
| C3=O4 | 1.205 |
| C3-C5 | 1.507 |
| C5-C6 | 1.495 |
| C6=N7 | 1.267 |
| N7-C8 | 1.454 |
| C8-C9 | 1.504 |
| C9-C10 | 1.501 |
| C10-C11 | 1.506 |
| C11-C9 | 1.499 |

| angle | value (degrees) |
| --- | --- |
| C1-O2-C3 | 114.4 |
| O2-C3-O4 | 123.7 |
| O2-C3-C5 | 111.1 |
| O4-C3-C5 | 125.3 |
| C3-C5-C6 | 111.4 |
| C5-C6-N7 | 120.9 |
| C6-N7-C8 | 116.6 |
| N7-C8-C9 | 109.9 |
| C8-C9-C10 | 118.8 |
| C8-C9-C11 | 118.2 |
| C10-C9-C11 | 60.3 |
| C9-C10-C11 | 59.8 |
| C10-C11-C9 | 59.9 |